Calculated reaction energies (gas phase, 298.15 K, machine-learned potential, ±3 kJ/mol)

{"reaction": "O=C(O)c1cc2ccccc2o1 → c1ccc2occc2c1 + O=C=O", "type": "loss of carbon dioxide", "heat_of_reaction_kj_per_mol": -25}
{"reaction": "O=C(O)c1cc2ccccc2o1 + C → Cc1cc2ccccc2o1 + O=CO", "type": "exchange of groups with methane", "heat_of_reaction_kj_per_mol": 19}
{"reaction": "O=C(O)c1cc2ccccc2o1 + ClCl → O=C(O)c1oc2ccccc2c1Cl + Cl", "type": "chlorination of the aromatic ring", "heat_of_reaction_kj_per_mol": -104}
{"reaction": "O=C(O)c1cc2ccccc2o1 + O[N+](=O)[O-] → O=C(O)c1cc2c([N+](=O)[O-])cccc2o1 + O", "type": "nitration of the aromatic ring with nitric acid", "heat_of_reaction_kj_per_mol": -122}
{"reaction": "C#CC(C)(O)OC + [H][H] → C=CC(C)(O)OC", "type": "hydrogenation of the C#C bond to C=C", "heat_of_reaction_kj_per_mol": -185}
{"reaction": "C#CC(C)(O)OC + C → C#CC + COC(C)O", "type": "exchange of groups with methane", "heat_of_reaction_kj_per_mol": 1}
{"reaction": "C#CC(C)(O)OC → C#CC(=C)OC + O", "type": "loss of water", "heat_of_reaction_kj_per_mol": 53}
{"reaction": "C#CC(C)(O)OC + ClCl → C#CC(C)(O)OCCl + Cl", "type": "chlorination of a saturated carbon", "heat_of_reaction_kj_per_mol": -127}
{"reaction": "CN(C)CNC[N+](=O)[O-] + 3 [H][H] → CN(C)CNCN + 2 O", "type": "reduction of the nitro group with hydrogen", "heat_of_reaction_kj_per_mol": -425}
{"reaction": "CN(C)CNC[N+](=O)[O-] + ClCl → CN(C)C(Cl)NC[N+](=O)[O-] + Cl", "type": "chlorination of a saturated carbon", "heat_of_reaction_kj_per_mol": -147}
{"reaction": "CN(C)CNC[N+](=O)[O-] + ClCl → CN(CCl)CNC[N+](=O)[O-] + Cl", "type": "chlorination of a saturated carbon", "heat_of_reaction_kj_per_mol": -142}
{"reaction": "CCC(C)(C)c1ccccc1 + O[N+](=O)[O-] → CCC(C)(C)c1ccccc1[N+](=O)[O-] + O", "type": "nitration of the aromatic ring with nitric acid", "heat_of_reaction_kj_per_mol": -101}
{"reaction": "CCC(C)(C)c1ccccc1 + C → CC(C)c1ccccc1 + CCC", "type": "exchange of groups with methane", "heat_of_reaction_kj_per_mol": 15}
{"reaction": "CCC(C)(C)c1ccccc1 + ClCl → CCC(C)(C)c1ccc(Cl)cc1 + Cl", "type": "chlorination of the aromatic ring", "heat_of_reaction_kj_per_mol": -124}
{"reaction": "CCC(C)(C)c1ccccc1 + ClCl → CCC(C)(C)c1ccccc1Cl + Cl", "type": "chlorination of the aromatic ring", "heat_of_reaction_kj_per_mol": -109}